## Loss of water by substituent (computed, gas phase, 298.15 K, machine-learned potential, ±3 kJ/mol)

substituent	molecule	product	reaction enthalpy (kJ/mol)
2-furyl	OC(O)(CC(F)F)c1ccco1	OC(=CC(F)F)c1ccco1 + O	53
methylsulfinyl	CS(=O)C(O)(O)CC(F)F	CS(=O)C(O)=CC(F)F + O	77
acetyl	CC(=O)C(O)(O)CC(F)F	CC(=O)C(O)=CC(F)F + O	54
4-methoxyphenyl	COc1ccc(C(O)(O)CC(F)F)cc1	COc1ccc(C(O)=CC(F)F)cc1 + O	65
H	OC(O)CC(F)F	OC=CC(F)F + O	70
mercapto	OC(O)(S)CC(F)F	OC(S)=CC(F)F + O	72
carboxy	O=C(O)C(O)(O)CC(F)F	O=C(O)C(O)=CC(F)F + O	54